Geometry and vibrations, computed (isolated molecules, Å, at the energy minimum)

**Nc1cccc(C(F)(F)F)n1, C6H5F3N2**

Harmonic vibrations (cm^-1): 32, 124, 173, 205, 329, 334, 354, 382, 451, 454, 515, 546, 566, 598, 669, 702, 752, 763, 822, 895, 928, 1002, 1005, 1075, 1106, 1162, 1193, 1202, 1225, 1308, 1340, 1399, 1496, 1512, 1630, 1643, 1668, 3192, 3208, 3242, 3588, 3708
Zero-point energy: 69.3 kcal/mol
Entropy at 298.15 K (vibrations below 60 cm^-1 counted as 60): 392.6 J/(mol K)
Rotational constants (GHz): 2.110, 0.796, 0.643

16
Nc1cccc(C(F)(F)F)n1 C6H5F3N2
H 1.2267 1.4404 -1.7196
H -2.2421 1.5741 0.8182
C 0.5661 1.0023 -0.9902
F 1.5791 -2.2342 -1.5136
N 0.0230 -0.8789 0.4093
F 2.7730 -1.3970 0.0670
C -1.3649 1.0769 0.4298
C 0.7889 -0.2658 -0.4956
H -2.3980 -0.3408 2.3751
H -0.7767 2.6814 -0.8480
F 2.7049 -0.4316 -1.8559
N -1.8460 -0.8968 1.7478
C 1.9688 -1.0889 -0.9523
C -1.0388 -0.2220 0.8627
H -1.4133 -1.7034 2.1640
C -0.5508 1.6843 -0.4988

**CO[C@](O)(CB(O)O)[C@H]1CO1, C5H11BO5**

Harmonic vibrations (cm^-1): 57, 89, 104, 115, 150, 200, 221, 274, 304, 331, 359, 377, 454, 456, 514, 538, 612, 618, 679, 751, 805, 814, 829, 872, 920, 980, 1002, 1035, 1083, 1109, 1116, 1126, 1145, 1169, 1179, 1189, 1218, 1249, 1282, 1309, 1383, 1408, 1446, 1458, 1469, 1477, 1509, 1524, 1530, 3032, 3048, 3102, 3117, 3127, 3156, 3164, 3227, 3700, 3725, 3852
Zero-point energy: 111.6 kcal/mol
Entropy at 298.15 K (vibrations below 60 cm^-1 counted as 60): 440.8 J/(mol K)
Rotational constants (GHz): 1.466, 0.859, 0.684

22
CO[C@](O)(CB(O)O)[C@H]1CO1 C5H11BO5
H 1.8736 0.0234 -2.1988
O 0.8906 2.1888 1.5028
H -0.1200 1.5146 3.2501
B -1.5801 -1.2718 -0.1614
C -0.0331 -1.1801 0.1646
H 2.2568 1.0048 0.4312
H -1.6079 0.3171 -1.2408
H -1.0178 1.4911 0.8944
C 0.5732 0.2080 0.0532
O -2.2799 -2.3230 0.3477
O -2.2273 -0.3618 -0.9391
H 0.5061 -1.8444 -0.5167
H 1.3084 0.4840 2.7055
C 0.5130 1.1692 2.4450
H -3.1957 -2.3052 0.0605
H 0.1671 -1.5672 1.1637
C -0.0040 1.1594 1.0830
O 0.2491 0.8342 -1.1936
H 0.6586 0.8866 -3.1673
H 0.3071 -0.7420 -2.5594
O 1.9522 0.1128 0.2143
C 0.8099 0.2016 -2.3389

**CC(=O)NCN[C@H]1CC[C@H]2CC[C@H](C(F)(F)F)[C@@H]2O1, C12H19F3N2O2**

Harmonic vibrations (cm^-1): 12, 29, 38, 47, 67, 81, 83, 114, 126, 199, 204, 232, 235, 274, 304, 332, 354, 361, 396, 423, 438, 450, 498, 521, 534, 565, 576, 601, 623, 639, 672, 705, 737, 788, 800, 846, 876, 883, 891, 909, 941, 949, 979, 994, 1010, 1035, 1061, 1069, 1073, 1081, 1093, 1121, 1128, 1140, 1146, 1167, 1188, 1197, 1213, 1216, 1238, 1261, 1280, 1301, 1305, 1313, 1334, 1338, 1341, 1347, 1372, 1380, 1387, 1403, 1405, 1412, 1417, 1428, 1434, 1476, 1480, 1481, 1493, 1496, 1500, 1512, 1514, 1548, 1736, 3001, 3011, 3030, 3039, 3044, 3047, 3058, 3076, 3084, 3090, 3091, 3095, 3108, 3130, 3141, 3146, 3152, 3538, 3657
Zero-point energy: 199.8 kcal/mol
Entropy at 298.15 K (vibrations below 60 cm^-1 counted as 60): 580.0 J/(mol K)
Rotational constants (GHz): 0.652, 0.212, 0.180

38
CC(=O)NCN[C@H]1CC[C@H]2CC[C@H](C(F)(F)F)[C@@H]2O1 C12H19F3N2O2
F 1.1361 1.2022 2.9539
C -3.6561 1.7142 -1.0308
H 3.9131 -1.1442 1.7466
H 3.6731 -2.5066 -0.1966
N -2.4741 2.0292 -0.4432
F 3.1567 0.6172 3.3903
H 4.5226 -0.0050 0.5664
N -0.9132 0.4037 -1.4111
O -3.7066 1.2841 -2.1733
H -2.4577 2.2717 0.5303
C -0.6881 -1.8988 -0.6377
O 0.0259 0.0346 0.7005
H -1.2612 2.3049 -2.1012
H -4.6909 2.4017 0.7570
C 0.7511 -2.1533 -1.0937
H -1.4034 -2.1684 -1.4168
H 1.4858 -2.1649 0.9186
H -1.5669 0.0528 -2.0999
H -5.3536 0.9481 -0.0148
H 0.9470 -1.6286 -2.0314
C 2.0817 0.3139 2.6393
H -0.9061 -2.5220 0.2315
H 3.3646 -1.1217 -1.2407
H 0.9055 -3.2185 -1.2700
C -1.2207 1.7907 -1.1443
H -1.8758 -0.3725 0.3117
C 3.6456 -0.5782 0.8556
C 1.6721 -1.6218 -0.0135
H 2.6734 1.3955 0.9719
H 1.4649 0.3658 -0.7232
C -0.9317 -0.4460 -0.2376
C 3.1711 -1.5426 -0.2514
C 1.3432 -0.1592 0.2317
C 2.4408 0.3510 1.1734
H -5.5994 2.5185 -0.7644
F 1.6573 -0.8886 3.0479
C -4.8946 1.9179 -0.1955
H -0.4316 2.2235 -0.5355

**O=C(NCC1CC1)c1cccc([N+](=O)[O-])c1, C11H12N2O3**

Harmonic vibrations (cm^-1): 18, 40, 50, 52, 66, 121, 154, 179, 217, 258, 260, 320, 356, 383, 413, 433, 457, 476, 528, 561, 661, 679, 729, 733, 783, 785, 810, 837, 840, 865, 916, 932, 936, 960, 969, 1017, 1018, 1036, 1054, 1083, 1094, 1112, 1121, 1142, 1177, 1187, 1193, 1206, 1227, 1274, 1292, 1313, 1347, 1365, 1387, 1443, 1464, 1475, 1509, 1515, 1524, 1552, 1593, 1629, 1669, 1735, 3025, 3104, 3142, 3152, 3169, 3203, 3218, 3224, 3232, 3238, 3246, 3643
Zero-point energy: 138.8 kcal/mol
Entropy at 298.15 K (vibrations below 60 cm^-1 counted as 60): 513.3 J/(mol K)
Rotational constants (GHz): 0.878, 0.260, 0.206

28
O=C(NCC1CC1)c1cccc([N+](=O)[O-])c1 C11H12N2O3
C -3.5020 1.9313 -1.0156
H 3.2015 -1.2687 -1.1894
H -1.5170 -0.7485 -0.4066
C -3.0113 0.6359 -1.0163
H 0.5805 -0.6166 -0.2175
O -3.3192 -1.5464 -1.6930
H 2.8115 -3.0419 -1.0333
O 0.6223 1.7701 1.8171
H -1.0019 3.3297 0.8097
N 0.8452 -0.1332 0.6221
C 2.1389 -0.4582 1.1987
C -1.0948 1.2769 0.2552
C -1.8233 0.2860 -0.3950
C 3.0762 -2.1214 -0.5371
C 2.5175 -1.8621 0.8370
C -1.5773 2.5851 0.2791
N -3.7809 -0.4145 -1.6970
C 0.1971 1.0037 0.9682
H 4.6840 -1.4072 0.8172
H 4.2965 -3.1771 0.9920
H -4.4328 2.1500 -1.5138
H -3.1307 3.9276 -0.3379
O -4.8325 -0.0919 -2.2273
H 2.9004 0.2391 0.8375
H 2.0688 -0.3237 2.2766
C -2.7682 2.9106 -0.3566
H 1.8842 -2.6330 1.2544
C 3.9672 -2.2015 0.6715